One bond to hydrogen stretched or pressed: calculated positions (Å) and forces (eV/Å, ±0.009); atoms in the order of the SMILES, hydrogens last

molecule             bond     relaxed length (Å)  length (Å)  force on H, away from its neighbour (eV/Å)  energy above the relaxed shape (eV)
COCOC(=O)/C=C/CCO    C1–H12   1.085               1.410       -4.635                                      1.020
N#C[C@](N)(CC=O)CCO  O10–H20  0.959               1.248       -5.841                                      1.172

## COCOC(=O)/C=C/CCO

atom  x (Å)   y (Å)   z (Å)   Fx (eV/Å)  Fy (eV/Å)  Fz (eV/Å)
C1    -0.870  -1.073  -4.066  -2.231     -1.344     -2.715
O2    -0.533  -2.232  -3.320  -0.252     0.058      -0.296
C3    0.376   -1.984  -2.325  0.040      0.116      0.015
O4    -0.278  -1.211  -1.297  -0.007     -0.010     -0.031
C5    0.485   -0.961  -0.221  0.035      -0.004     0.020
O6    1.627   -1.343  -0.115  -0.028     0.009      -0.005
C7    -0.259  -0.174  0.786   0.001      -0.016     -0.014
C8    0.308   0.134   1.954   -0.034     0.030      0.033
C9    -0.346  0.951   3.018   0.012      -0.014     -0.020
C10   0.300   2.331   3.114   0.027      -0.016     0.004
O11   0.092   3.101   1.946   -0.017     0.016      0.010
H12   -1.712  -1.497  -5.115  2.771      1.428      3.430
H13   -1.395  -0.348  -3.447  -0.223     -0.106     -0.187
H14   0.029   -0.612  -4.483  -0.119     -0.115     -0.230
H15   0.695   -2.933  -1.905  -0.006     -0.026     -0.011
H16   1.237   -1.411  -2.678  0.016      -0.002     0.006
H17   -1.273  0.114   0.545   -0.003     -0.001     -0.004
H18   1.328   -0.196  2.122   0.021      -0.007     0.002
H19   -0.242  0.452   3.984   0.004      0.002      -0.001
H20   -1.408  1.073   2.807   -0.008     0.000      0.004
H21   -0.151  2.894   3.928   -0.009     0.011      0.007
H22   1.369   2.227   3.328   -0.007     0.002      -0.002
H23   0.427   2.601   1.198   0.012      -0.011     -0.016

## N#C[C@](N)(CC=O)CCO

atom  x (Å)   y (Å)   z (Å)   Fx (eV/Å)  Fy (eV/Å)  Fz (eV/Å)
N1    1.719   0.056   -2.411  0.002      0.004      0.007
C2    1.177   0.202   -1.400  -0.001     -0.005     -0.008
C3    0.478   0.317   -0.101  -0.010     0.012      0.001
N4    -0.073  1.668   -0.013  0.031      -0.027     -0.004
C5    1.558   0.164   0.979   0.034      -0.008     -0.009
C6    1.082   0.287   2.400   -0.035     0.013      0.007
O7    -0.045  0.549   2.743   0.029      -0.008     -0.002
C8    -0.562  -0.825  -0.010  -0.021     0.114      0.054
C9    -1.415  -1.010  -1.248  -0.113     -0.173     -0.330
O10   -2.129  0.197   -1.499  -2.763     -0.279     -4.828
H11   -0.528  1.750   0.889   -0.015     0.001      0.024
H12   -0.801  1.760   -0.710  -0.024     0.013      -0.038
H13   2.320   0.935   0.834   -0.012     -0.012     0.007
H14   2.071   -0.797  0.882   -0.011     0.014      0.000
H15   1.870   0.124   3.156   0.000      0.000      0.001
H16   -0.045  -1.771  0.173   -0.016     -0.010     -0.021
H17   -1.195  -0.618  0.852   0.016      0.001      0.012
H18   -0.784  -1.261  -2.104  0.017      -0.025     0.038
H19   -2.109  -1.836  -1.077  0.026      -0.017     0.012
H20   -2.729  0.080   -2.587  2.867      0.393      5.077